## Geometry (computed, gas phase, Å, at the energy minimum)

### CC[C@H]1CC(=O)N(F)C1, C6H10FNO

19
CC[C@H]1CC(=O)N(F)C1 C6H10FNO
C 0.2141 2.0460 -0.9393
C 0.2291 -2.4699 -0.2807
H -0.2961 -3.4111 -0.1298
H 1.2617 -2.6061 0.0411
H 1.1710 0.2628 -1.6903
O 0.1524 2.8947 -1.7855
F -0.3832 3.4636 0.8077
H -1.4205 1.1044 1.0892
C -0.4342 -1.3402 0.4941
H 0.2382 -2.2623 -1.3505
H -1.4675 -1.2152 0.1598
H -0.0159 1.1282 2.1875
C 0.2981 -0.0187 0.3330
C -0.3275 1.1192 1.1469
H 1.3308 -0.1386 0.6665
H -0.5891 0.2323 -1.6486
N 0.2126 2.2674 0.4422
C 0.3030 0.5402 -1.0984
H -0.4769 -1.5968 1.5551

Rotational constants (GHz): 3.433, 0.997, 0.809

### CC[C@H]1CC(=O)N(O)C1, C6H11NO2

20
CC[C@H]1CC(=O)N(O)C1 C6H11NO2
C -0.1382 1.2654 1.6267
C 0.9101 -0.7220 0.9665
C 0.3942 -0.0534 -0.3171
N 0.8666 0.3905 1.8848
H -1.4501 0.3809 -2.3861
H 1.2423 0.4362 -0.8002
O 1.1547 0.1540 3.2237
H -0.5507 1.9549 -0.3778
C -0.2307 -1.0382 -1.2907
H 0.2495 -1.5280 1.3030
H 0.6093 0.8373 3.6566
H 0.4943 -1.8235 -1.5172
C -0.6863 -0.3718 -2.5809
H -1.0788 -1.5265 -0.8039
C -0.5661 1.0332 0.1975
O -0.5873 2.0213 2.4717
H 0.1489 0.1227 -3.0770
H -1.5978 0.6741 0.2257
H -1.1056 -1.0984 -3.2742
H 1.9217 -1.1086 0.8687

Rotational constants (GHz): 3.587, 1.004, 0.819

### CC[C@H]1CC(=O)N([N+](=O)[O-])C1, C6H10N2O3

21
CC[C@H]1CC(=O)N([N+](=O)[O-])C1 C6H10N2O3
C 0.3961 -1.2761 -1.2348
H -0.5630 1.2257 -1.3050
C 0.2320 1.3019 1.5078
H 2.0238 -2.2543 -0.1869
H -0.8115 -1.1845 0.5342
O 0.6308 1.9636 2.4202
O -2.2555 2.9827 -0.2581
C -1.0042 0.6969 -0.4572
H 1.0432 -0.6040 -1.8047
N -0.9443 1.5173 0.7471
H 1.2351 -0.5857 1.6703
H -0.4223 -1.5610 -1.8999
O -1.6110 3.3715 1.7856
H 1.7500 0.4339 0.3280
N -1.6472 2.7224 0.7680
H 0.5397 -3.2012 -0.2561
C 0.8803 0.0801 0.8889
H 1.5579 -3.0489 -1.6853
C 1.1744 -2.5157 -0.8177
H -2.0343 0.4529 -0.6974
C -0.1699 -0.5175 -0.0470

Rotational constants (GHz): 2.340, 0.683, 0.545